## Calculated conformers of C[C@H]1[C@H](F)C[C@H](OC(F)(F)F)S[C@@]1(OC(F)(F)F)P(C)C (isolated molecules, atoms numbered as in the SMILES, hydrogens last, machine-learned potential, ±0.1 kcal/mol)

conformer: shape | relative energy (kcal/mol)
1: C5-C6-O7-C8 134°; C6-O7-C8-F9 57°; S12-C13-O14-C15 -74°; C13-O14-C15-F16 -73°; S12-C13-P19-C20 -157°; C1 on C2 equatorial; F4 on C3 equatorial; O7 on C6 equatorial; O14 on C13 equatorial; P19 on C13 axial | 0.00
2: C5-C6-O7-C8 144°; C6-O7-C8-F9 -63°; S12-C13-O14-C15 -75°; C13-O14-C15-F16 40°; S12-C13-P19-C20 -54° | 0.23
3: C5-C6-O7-C8 143°; C6-O7-C8-F9 176°; S12-C13-O14-C15 -76°; C13-O14-C15-F16 161°; S12-C13-P19-C20 -47° | 2.08
4: C5-C6-O7-C8 132°; C6-O7-C8-F9 58°; S12-C13-O14-C15 67°; C13-O14-C15-F16 -41°; S12-C13-P19-C20 -162°; C1 on C2 equatorial; F4 on C3 equatorial; O7 on C6 equatorial; O14 on C13 equatorial; P19 on C13 axial | 2.34
5: C5-C6-O7-C8 137°; C6-O7-C8-F9 -64°; S12-C13-O14-C15 58°; C13-O14-C15-F16 93°; S12-C13-P19-C20 -67°; C1 on C2 axial; F4 on C3 axial; O7 on C6 axial; O14 on C13 axial; P19 on C13 equatorial | 2.65